Conformers of C[C@@H](Br)CCCF, computed (isolated molecules, atoms numbered as in the SMILES, hydrogens last, ±0.4 kJ/mol)

{"conformer": "1", "shape": "C1-C2-C4-C5 175°; C2-C4-C5-C6 -178°; C4-C5-C6-F7 61°", "delta_e_kj_per_mol": 0.00}
{"conformer": "2", "shape": "C1-C2-C4-C5 -179°; C2-C4-C5-C6 -54°; C4-C5-C6-F7 -55°", "delta_e_kj_per_mol": 0.07}
{"conformer": "3", "shape": "C1-C2-C4-C5 175°; C2-C4-C5-C6 -74°; C4-C5-C6-F7 66°", "delta_e_kj_per_mol": 4.62}
{"conformer": "4", "shape": "C1-C2-C4-C5 60°; C2-C4-C5-C6 63°; C4-C5-C6-F7 -71°", "delta_e_kj_per_mol": 5.47}
{"conformer": "5", "shape": "C1-C2-C4-C5 64°; C2-C4-C5-C6 175°; C4-C5-C6-F7 180°", "delta_e_kj_per_mol": 6.24}